## Heats of reaction, calculated (isolated molecules, 298.15 K, from a machine-learned potential, ±0.04 eV)

reaction: type | heat of reaction (eV)
O=C(OC[N+](=O)[O-])c1cccc(C2CC2)c1 + C -> Cc1cccc(C2CC2)c1 + O=COC[N+](=O)[O-]: exchange of groups with methane | 0.506
O=C(OC[N+](=O)[O-])c1cccc(CO)c1 + C -> CO + Cc1cccc(C(=O)OC[N+](=O)[O-])c1: exchange of groups with methane | 0.187
O=C(OC[N+](=O)[O-])c1cccc(S)c1 + ClCl -> O=C(OC[N+](=O)[O-])c1cc(S)ccc1Cl + Cl: chlorination of the aromatic ring | -1.038
O=C(OC[N+](=O)[O-])c1ccccc1 + ClCl -> O=C(OC[N+](=O)[O-])c1ccccc1Cl + Cl: chlorination of the aromatic ring | -1.055